Calculated conformers (isolated molecules, atoms numbered as in the SMILES, hydrogens last, ±0.4 kJ/mol)

CCO[C@@]1(S)N[C@@H](NC[C@@H]2C[C@@H](C=O)CO2)[C@H](C(F)F)C[C@@H]1OC

| conformer | shape | energy above the lowest (kJ/mol) |
| --- | --- | --- |
| 1 | C1-C2-O3-C4 174°; C2-O3-C4-S5 -59°; O3-C4-S5-H30 -85°; N6-C7-N8-C9 -62°; C7-N8-C9-C10 -174°; O3 on C4 equatorial; S5 on C4 axial; N8 on C7 equatorial; C18 on C17 equatorial; O23 on C22 equatorial | 0.00 |
| 2 | C1-C2-O3-C4 -166°; C2-O3-C4-S5 -51°; O3-C4-S5-H30 -79°; N6-C7-N8-C9 56°; C7-N8-C9-C10 180°; O3 on C4 equatorial; S5 on C4 axial; N8 on C7 equatorial; C18 on C17 equatorial; O23 on C22 equatorial | 9.40 |
| 3 | C1-C2-O3-C4 -179°; C2-O3-C4-S5 -58°; O3-C4-S5-H30 -86°; N6-C7-N8-C9 -72°; C7-N8-C9-C10 162°; O3 on C4 equatorial; S5 on C4 axial; N8 on C7 equatorial; C18 on C17 equatorial; O23 on C22 equatorial | 13.63 |
| 4 | C1-C2-O3-C4 -174°; C2-O3-C4-S5 -77°; O3-C4-S5-H30 28°; N6-C7-N8-C9 -98°; C7-N8-C9-C10 52°; hydrogen bond N6-H···O16 2.27 Å | 19.79 |
| 5 | C1-C2-O3-C4 -162°; C2-O3-C4-S5 63°; O3-C4-S5-H30 -96°; N6-C7-N8-C9 72°; C7-N8-C9-C10 -64°; O3 on C4 equatorial; S5 on C4 axial; N8 on C7 equatorial; C18 on C17 equatorial; O23 on C22 equatorial; hydrogen bond N6-H···O16 1.98 Å | 25.97 |

CCO[C@@]1(S)N[C@@H](NC[C@@H]2C[C@H](C=O)CO2)[C@@H](C(F)F)C[C@@H]1OC

| conformer | shape | energy above the lowest (kJ/mol) |
| --- | --- | --- |
| 1 | C1-C2-O3-C4 -165°; C2-O3-C4-S5 -52°; O3-C4-S5-H30 -78°; N6-C7-N8-C9 -170°; C7-N8-C9-C10 -174°; O3 on C4 equatorial; S5 on C4 axial; N8 on C7 equatorial; C18 on C17 axial; O23 on C22 equatorial | 0.00 |
| 2 | C1-C2-O3-C4 -166°; C2-O3-C4-S5 60°; O3-C4-S5-H30 -88°; N6-C7-N8-C9 -54°; C7-N8-C9-C10 -58°; O3 on C4 equatorial; S5 on C4 axial; N8 on C7 equatorial; C18 on C17 axial; O23 on C22 equatorial | 6.69 |
| 3 | C1-C2-O3-C4 -171°; C2-O3-C4-S5 -55°; O3-C4-S5-H30 85°; N6-C7-N8-C9 -169°; C7-N8-C9-C10 63°; O3 on C4 equatorial; S5 on C4 axial; N8 on C7 equatorial; C18 on C17 axial; O23 on C22 equatorial | 10.05 |
| 4 | C1-C2-O3-C4 127°; C2-O3-C4-S5 -56°; O3-C4-S5-H30 -77°; N6-C7-N8-C9 -165°; C7-N8-C9-C10 177°; O3 on C4 equatorial; S5 on C4 axial; N8 on C7 equatorial; C18 on C17 axial; O23 on C22 equatorial | 10.45 |
| 5 | C1-C2-O3-C4 165°; C2-O3-C4-S5 -68°; O3-C4-S5-H30 -73°; N6-C7-N8-C9 39°; C7-N8-C9-C10 -175°; O3 on C4 equatorial; S5 on C4 axial; N8 on C7 equatorial; C18 on C17 axial; O23 on C22 equatorial | 12.71 |

CCO[C@@]1(S)N[C@@H](NC[C@@H]2C[C@H](C=O)CO2)[C@@H](C(F)F)C[C@H]1OC

| conformer | shape | energy above the lowest (kJ/mol) |
| --- | --- | --- |
| 1 | C1-C2-O3-C4 -169°; C2-O3-C4-S5 70°; O3-C4-S5-H30 62°; N6-C7-N8-C9 -75°; C7-N8-C9-C10 -177°; O3 on C4 equatorial; S5 on C4 axial; N8 on C7 equatorial; C18 on C17 axial; O23 on C22 axial | 0.00 |
| 2 | C1-C2-O3-C4 -168°; C2-O3-C4-S5 70°; O3-C4-S5-H30 62°; N6-C7-N8-C9 -76°; C7-N8-C9-C10 169°; O3 on C4 equatorial; S5 on C4 axial; N8 on C7 equatorial; C18 on C17 axial; O23 on C22 axial | 3.93 |
| 3 | C1-C2-O3-C4 -117°; C2-O3-C4-S5 -64°; O3-C4-S5-H30 -61°; N6-C7-N8-C9 -61°; C7-N8-C9-C10 -173°; O3 on C4 equatorial; S5 on C4 axial; N8 on C7 equatorial; C18 on C17 axial; O23 on C22 axial | 4.89 |
| 4 | C1-C2-O3-C4 -170°; C2-O3-C4-S5 73°; O3-C4-S5-H30 -175°; N6-C7-N8-C9 -173°; C7-N8-C9-C10 -180°; O3 on C4 equatorial; S5 on C4 axial; N8 on C7 equatorial; C18 on C17 axial; O23 on C22 axial | 6.78 |
| 5 | C1-C2-O3-C4 -174°; C2-O3-C4-S5 -151°; O3-C4-S5-H30 -36°; N6-C7-N8-C9 -104°; C7-N8-C9-C10 -179°; O3 on C4 equatorial; S5 on C4 axial; N8 on C7 equatorial; C18 on C17 axial; O23 on C22 axial | 16.26 |